**Calculated conformers (isolated molecules, atoms numbered as in the SMILES, hydrogens last, machine-learned potential, ±0.4 kJ/mol)**

**C[C@@H](CCCO)OC(=O)COC(F)(F)F**

conformer: shape, energy above the lowest (kJ/mol)
1: C1-C2-C3-C4 48°; C2-C3-C4-C5 59°; C3-C4-C5-O6 54°; C4-C5-O6-H26 -88°; C1-C2-O7-C8 80°, 0.0
2: C1-C2-C3-C4 -177°; C2-C3-C4-C5 178°; C3-C4-C5-O6 -62°; C4-C5-O6-H26 180°; C1-C2-O7-C8 82°, 1.3
3: C1-C2-C3-C4 -180°; C2-C3-C4-C5 177°; C3-C4-C5-O6 62°; C4-C5-O6-H26 180°; C1-C2-O7-C8 134°, 4.4
4: C1-C2-C3-C4 -176°; C2-C3-C4-C5 -179°; C3-C4-C5-O6 -64°; C4-C5-O6-H26 75°; C1-C2-O7-C8 81°, 5.7
5: C1-C2-C3-C4 49°; C2-C3-C4-C5 58°; C3-C4-C5-O6 52°; C4-C5-O6-H26 -73°; C1-C2-O7-C8 78°, 5.8

**C[C@@H](CCCO)OC(=O)Cc1ccco1**

1: C1-C2-C3-C4 49°; C2-C3-C4-C5 58°; C3-C4-C5-O6 52°; C4-C5-O6-H26 -75°; C1-C2-O7-C8 79°, 0.0
2: C1-C2-C3-C4 -177°; C2-C3-C4-C5 -177°; C3-C4-C5-O6 -64°; C4-C5-O6-H26 71°; C1-C2-O7-C8 80°, 2.0
3: C1-C2-C3-C4 175°; C2-C3-C4-C5 60°; C3-C4-C5-O6 179°; C4-C5-O6-H26 -59°; C1-C2-O7-C8 85°, 2.5
4: C1-C2-C3-C4 59°; C2-C3-C4-C5 173°; C3-C4-C5-O6 178°; C4-C5-O6-H26 60°; C1-C2-O7-C8 78°, 3.8
5: C1-C2-C3-C4 -66°; C2-C3-C4-C5 -174°; C3-C4-C5-O6 -64°; C4-C5-O6-H26 70°; C1-C2-O7-C8 154°, 4.5